## Computed bonds broken and formed (isolated molecules, 298.15 K, bond dissociation enthalpies in kJ/mol, ±2 kJ/mol)

COC(O)Cc1ccc(F)cc1 + hydrogen, [H][H] → OC(O)Cc1ccc(F)cc1 + methane, C
Broken: O-C in COC(O)Cc1ccc(F)cc1 353.6, H-H in hydrogen, [H][H] 435.4
Formed: O-H in OC(O)Cc1ccc(F)cc1 446.1, C-H in methane, C 438.0
ΔH = 789.0 - 884.1 = -95.1 kJ/mol

CC(C)CNc1cccc(F)c1 + hydrogen bromide, Br → CC(C)CBr + Nc1cccc(F)c1
Broken: C-N in CC(C)CNc1cccc(F)c1 312.5, Br-H in hydrogen bromide, Br 364.7
Formed: C-Br in CC(C)CBr 300.2, N-H in Nc1cccc(F)c1 384.1
ΔH = 677.2 - 684.3 = -7.1 kJ/mol

C=CCC(=O)S + hydrogen bromide, Br → O=C(S)Br + propene, C=CC
Broken: C-C in C=CCC(=O)S 276.0, Br-H in hydrogen bromide, Br 364.7
Formed: C-Br in O=C(S)Br 259.8, C-H in propene, C=CC 365.6
ΔH = 640.7 - 625.4 = 15.3 kJ/mol

COC(=O)c1cc(Br)no1 + methane, C → methyl acetate, COC(C)=O + Brc1ccon1
Broken: C-C in COC(=O)c1cc(Br)no1 458.9, C-H in methane, C 438.0
Formed: C-C in methyl acetate, COC(C)=O 395.3, C-H in Brc1ccon1 496.5
ΔH = 896.9 - 891.8 = 5.1 kJ/mol

CC(=O)CC=NCC(C)(C)C + hydrogen, [H][H] → CC=NCC(C)(C)C + acetaldehyde, CC=O
Broken: C-C in CC(=O)CC=NCC(C)(C)C 300.4, H-H in hydrogen, [H][H] 435.4
Formed: C-H in CC=NCC(C)(C)C 380.1, C-H in acetaldehyde, CC=O 372.9
ΔH = 735.8 - 753.0 = -17.2 kJ/mol